## Enthalpies of isomers, calculated (isolated molecules, 298.15 K)

### C11H15OP (±1 kJ/mol)

| isomer | ΔH relative to the lowest isomer listed (kJ/mol) |
| --- | --- |
| CO/C=C\c1cccc(P(C)C)c1 | 2 |
| CO/C=C/c1cccc(P(C)C)c1 | 0 |

### C10H13NO3S (±3 kJ/mol)

| isomer | ΔH relative to the lowest isomer listed (kJ/mol) |
| --- | --- |
| CSC[C@H](CO)c1ccc([N+](=O)[O-])cc1 | 354 |
| CS(=O)(=O)C1(Nc2ccccc2)COC1 | 250 |
| C[S@](=O)COC(=N)COc1ccccc1 | 242 |
| O=S(=O)(NCO)c1cccc(C2CC2)c1 | 190 |
| O=CCS(=O)(=O)NCCc1ccccc1 | 137 |
| CC(=O)NCC(=O)C[C@H](O)c1cccs1 | 63 |
| CS(=O)(=O)CCc1cccc(C(N)=O)c1 | 33 |
| C[C@H](CC(N)=O)OC(=O)Cc1cccs1 | 0 |